Relaxed molecules, calculated positions (Å). Atoms in no particular order

23
C11H12
H -3.553 -1.554 -0.107
C 2.237 -2.382 0.113
H 0.108 -0.933 -0.798
C -0.489 1.060 -0.316
H -1.970 1.952 -1.625
H -2.249 -2.089 -1.148
C -0.119 2.238 0.346
H 1.338 -2.641 -0.429
C 1.542 -0.006 0.507
H 3.369 -0.971 1.149
C -2.615 0.029 -1.185
C 2.448 -1.158 0.608
H 2.973 -3.161 0.245
H 2.787 1.217 1.752
C 1.050 2.291 1.091
H 1.323 3.203 1.602
C -2.561 -1.288 -0.475
C 0.360 -0.042 -0.240
H -3.482 0.190 -1.815
H -1.874 -1.269 0.368
C -1.737 1.036 -1.095
C 1.874 1.174 1.173
H -0.760 3.107 0.278

Bonds of each atom but hydrogen, with their lengths:
C2: H8 1.081, C12 1.337, H13 1.080
C4: C7 1.401, C18 1.393, C21 1.471
C7: C4 1.401, C15 1.387, H23 1.082
C9: C12 1.469, C18 1.399, C22 1.395
C11: C17 1.497, H19 1.084, C21 1.339
C12: C2 1.337, C9 1.469, H10 1.084
C15: C7 1.387, H16 1.080, C22 1.390
C17: H1 1.091, H6 1.092, C11 1.497, H20 1.088
C18: H3 1.081, C4 1.393, C9 1.399
C21: C4 1.471, H5 1.084, C11 1.339
C22: C9 1.395, H14 1.082, C15 1.390

Double bonds: C2=C12, C11=C21
Aromatic bonds: C4:C7, C4:C18, C7:C15, C9:C18, C9:C22, C15:C22

SMILES: C=Cc1cccc(/C=C\C)c1

Atoms in the order of the SMILES: C2, C12, C9, C22, C15, C7, C4, C21, C11, C17, C18

21
C6H11BO3
H -1.681 -2.387 2.919
C 1.216 2.307 0.167
O 0.900 0.053 -0.551
H 0.964 3.355 0.057
C -1.200 -0.977 -1.334
C 2.059 1.920 1.120
H -0.541 1.520 -0.743
H 0.433 -0.680 0.995
H -2.946 -1.334 -0.297
H 2.328 0.882 1.251
H -1.759 -0.842 -2.254
H 0.778 -1.817 -1.267
H 0.844 1.659 -1.831
B -1.280 -1.564 1.221
C 0.300 -0.858 -1.468
O -0.041 -1.220 1.647
C -1.867 -1.259 -0.204
H 2.498 2.642 1.793
O -2.108 -2.237 2.073
C 0.546 1.398 -0.807
H 0.561 -0.558 -2.486

Bonds of each atom but hydrogen, with their lengths:
C2: H4 1.083, C6 1.330, C20 1.491
O3: C15 1.425, C20 1.414
C5: H11 1.085, C15 1.511, C17 1.342
C6: C2 1.330, H10 1.080, H18 1.080
B14: O16 1.355, C17 1.571, O19 1.365
C15: O3 1.425, C5 1.511, H12 1.090, H21 1.093
O16: H8 0.970, B14 1.355
C17: C5 1.342, H9 1.086, B14 1.571
O19: H1 0.959, B14 1.365
C20: C2 1.491, O3 1.414, H7 1.096, H13 1.098

Double bonds: C2=C6, C5=C17

SMILES: C=CCOC/C=C\B(O)O

Atoms in the order of the SMILES: C6, C2, C20, O3, C15, C5, C17, B14, O16, O19